**Bond dissociation enthalpy by substituent, computed (gas phase, 298.15 K, machine-learned potential, ±0.03 eV)**

substituent	molecule	product	bond dissociation enthalpy (eV)
4-fluorophenyl	O=CC(Cc1ccccc1)c1ccc(F)cc1	O=C[CH]c1ccc(F)cc1 + [CH2]c1ccccc1	2.628
vinyl	C=CC(C=O)Cc1ccccc1	C=C[CH]C=O + [CH2]c1ccccc1	2.479
methoxymethyl	COCC(C=O)Cc1ccccc1	COC[CH]C=O + [CH2]c1ccccc1	3.028
cyanomethyl	N#CCC(C=O)Cc1ccccc1	N#CC[CH]C=O + [CH2]c1ccccc1	3.075
H	O=CCCc1ccccc1	[CH2]C=O + [CH2]c1ccccc1	3.071
2-thienyl	O=CC(Cc1ccccc1)c1cccs1	O=C[CH]c1cccs1 + [CH2]c1ccccc1	2.477
tert-butyl	CC(C)(C)C(C=O)Cc1ccccc1	CC(C)(C)[CH]C=O + [CH2]c1ccccc1	2.902